# Isomers of C7H7F2NO, calculated (gas phase, 298.15 K, from a machine-learned potential, ±0.9 kJ/mol)

isomer,enthalpy above the lowest of these (kJ/mol)
FC(F)[N@@]1C[C@H]1c1ccco1,9
FC(F)[N@@]1C[C@@H]1c1ccco1,0